**Conformers, computed (gas phase, atoms numbered as in the SMILES, hydrogens last, ±0.1 kcal/mol)**

N#CCNC(=O)c1cccc(C=O)c1:

conformer: shape, energy above the lowest (kcal/mol)
1: C2-C3-N4-C5 -86°; C3-N4-C5-O6 -7°; N4-C5-C7-C8 -160°; C10-C11-C12-O13 -180°, 0.00
2: C2-C3-N4-C5 -176°; C3-N4-C5-O6 4°; N4-C5-C7-C8 162°; C10-C11-C12-O13 -180°, 0.43
3: C2-C3-N4-C5 173°; C3-N4-C5-O6 -5°; N4-C5-C7-C8 21°; C10-C11-C12-O13 -1°, 0.60
4: C2-C3-N4-C5 84°; C3-N4-C5-O6 8°; N4-C5-C7-C8 158°; C10-C11-C12-O13 -1°, 0.75
5: C2-C3-N4-C5 175°; C3-N4-C5-O6 -5°; N4-C5-C7-C8 25°; C10-C11-C12-O13 -179°, 1.39

NCOC(=O)OCc1ccco1:

1: H13-N1-C2-O3 -61°; N1-C2-O3-C4 180°; C2-O3-C4-O5 0°; O3-C4-O6-C7 -180°; C4-O6-C7-C8 179°, 0.00
2: H13-N1-C2-O3 -61°; N1-C2-O3-C4 -178°; C2-O3-C4-O5 1°; O3-C4-O6-C7 178°; C4-O6-C7-C8 -100°, 0.53
3: H13-N1-C2-O3 61°; N1-C2-O3-C4 176°; C2-O3-C4-O5 0°; O3-C4-O6-C7 179°; C4-O6-C7-C8 178°, 0.90
4: H13-N1-C2-O3 61°; N1-C2-O3-C4 177°; C2-O3-C4-O5 0°; O3-C4-O6-C7 174°; C4-O6-C7-C8 -78°, 1.09

COC(=O)[C@H]1C[C@H]1[Si](C)(C)C:

1: C1-O2-C3-O4 0°; O2-C3-C5-C6 152°; C6-C7-Si8-C9 -120°, 0.00
2: C1-O2-C3-O4 2°; O2-C3-C5-C6 -28°; C6-C7-Si8-C9 122°, 1.69
3: C1-O2-C3-O4 -172°; O2-C3-C5-C6 173°; C6-C7-Si8-C9 -122°, 7.52

CON1CCO[C@H](N(C)C)C1:

1: C1-O2-N3-C4 -122°; O6-C7-N8-C9 -59°; O2 on N3 equatorial; N8 on C7 equatorial, 0.00
2: C1-O2-N3-C4 123°; O6-C7-N8-C9 69°; O2 on N3 axial; N8 on C7 equatorial, 1.25
3: C1-O2-N3-C4 116°; O6-C7-N8-C9 68°; O2 on N3 axial; N8 on C7 equatorial, 1.28
4: C1-O2-N3-C4 -123°; O6-C7-N8-C9 61°; O2 on N3 equatorial; N8 on C7 equatorial, 2.61
5: C1-O2-N3-C4 -121°; O6-C7-N8-C9 165°; O2 on N3 equatorial; N8 on C7 equatorial, 2.92

C=C[C@H](c1ccncc1)[S@](C)=O:

1: C1-C2-C3-C4 -127°; C2-C3-C4-C5 -55°; C2-C3-S10-C11 175°, 0.00
2: C1-C2-C3-C4 -7°; C2-C3-C4-C5 -62°; C2-C3-S10-C11 -179°, 0.56
3: C1-C2-C3-C4 107°; C2-C3-C4-C5 127°; C2-C3-S10-C11 -177°, 1.19
4: C1-C2-C3-C4 -127°; C2-C3-C4-C5 -50°; C2-C3-S10-C11 -67°, 1.27